Deprotonation enthalpies, computed (gas phase, 298.15 K, ±2 kJ/mol):

**CC1CCC(N)(O)O1**

ion formed	atom	deprotonation enthalpy (kJ/mol)
CC1CCC(N)([O-])O1	O	1512
CC1CCC([NH-])(O)O1	N	1589

**CC1CCC(S)C1CO**

ion formed	atom	deprotonation enthalpy (kJ/mol)
CC1CCC([S-])C1CO	S	1431

**CC1CCC1(N)N(C)C**

ion formed	atom	deprotonation enthalpy (kJ/mol)
CC1CCC1([NH-])N(C)C	N	1610

**CC1CCC2OCC2N1**

ion formed	atom	deprotonation enthalpy (kJ/mol)
CC1CCC2OCC2[N-]1	N	1598

**CC1CCCC(NN)C1**

ion formed	atom	deprotonation enthalpy (kJ/mol)
CC1CCCC([N-]N)C1	N	1632
CC1CCCC(N[NH-])C1	N	1644

**CC1CCCC(O)CC1**

ion formed	atom	deprotonation enthalpy (kJ/mol)
CC1CCCC([O-])CC1	O	1562

**CC1CCCC1B(O)O**

ion formed	atom	deprotonation enthalpy (kJ/mol)
CC1CCCC1B([O-])O	O	1490